Computed bond strengths (gas phase, 298.15 K, some bonds left out, ±0.5 kcal/mol):

**NC(=O)C1COCO1**

| bond | radicals formed | bond dissociation enthalpy (kcal/mol) |
| --- | --- | --- |
| C-N | [NH2] + O=[C]C1COCO1 | 102.7 |
| C-C | N[C]=O + [CH]1COCO1 | 85.4 |
| N-H | [NH]C(=O)C1COCO1 + [H] | 116.6 |
| C-H | NC(=O)[C]1COCO1 + [H] | 88.6 |
| C-H | NC(=O)C1[CH]OCO1 + [H] | 97.0 |
| C-H | NC(=O)C1CO[CH]O1 + [H] | 94.4 |

**NC(O)CCl**

| bond | radicals formed | bond dissociation enthalpy (kcal/mol) |
| --- | --- | --- |
| C-N | [NH2] + O[CH]CCl | 88.0 |
| C-O | N[CH]CCl + [OH] | 92.0 |
| C-C | N[CH]O + [CH2]Cl | 86.9 |
| C-Cl | [CH2]C(N)O + [Cl] | 86.7 |
| N-H | [NH]C(O)CCl + [H] | 102.9 |
| O-H | NC([O])CCl + [H] | 108.3 |
| C-H | NC(O)[CH]Cl + [H] | 100.1 |

**NOC(=O)CC(=O)O**

| bond | radicals formed | bond dissociation enthalpy (kcal/mol) |
| --- | --- | --- |
| N-O | [NH2] + [O]C(=O)CC(=O)O | 59.0 |
| C-O | N[O] + O=[C]CC(=O)O | 71.5 |
| C-C | NO[C]=O + [CH2]C(=O)O | 87.5 |
| C-C | [CH2]C(=O)ON + O=[C]O | 86.2 |
| C-O | NOC(=O)C[C]=O + [OH] | 109.4 |
| N-H | [NH]OC(=O)CC(=O)O + [H] | 90.9 |
| C-H | NOC(=O)[CH]C(=O)O + [H] | 93.6 |
| O-H | NOC(=O)CC([O])=O + [H] | 111.1 |

**N#CC1CCN(Cl)C1**

| bond | radicals formed | bond dissociation enthalpy (kcal/mol) |
| --- | --- | --- |
| C-C | [C]#N + ClN1C[CH]CC1 | 117.4 |
| Cl-N | N#CC1CC[N]C1 + [Cl] | 55.1 |
| C-H | N#C[C]1CCN(Cl)C1 + [H] | 90.1 |
| C-H | N#CC1[CH]CN(Cl)C1 + [H] | 99.4 |

**CC(C)C(N)CCl**

| bond | radicals formed | bond dissociation enthalpy (kcal/mol) |
| --- | --- | --- |
| C-C | [CH3] + C[CH]C(N)CCl | 88.0 |
| C-C | C[CH]C + N[CH]CCl | 77.7 |
| C-N | CC(C)[CH]CCl + [NH2] | 85.1 |
| C-C | CC(C)[CH]N + [CH2]Cl | 82.2 |
| C-Cl | [CH2]C(N)C(C)C + [Cl] | 85.7 |
| C-H | [CH2]C(C)C(N)CCl + [H] | 101.2 |
| C-H | C[C](C)C(N)CCl + [H] | 96.0 |
| C-H | CC(C)[C](N)CCl + [H] | 88.2 |
| N-H | CC(C)C([NH])CCl + [H] | 101.3 |
| C-H | CC(C)C(N)[CH]Cl + [H] | 97.7 |

**CN(C)CC(O)CN**

| bond | radicals formed | bond dissociation enthalpy (kcal/mol) |
| --- | --- | --- |
| C-N | [CH3] + C[N]CC(O)CN | 78.2 |
| C-N | C[N]C + [CH2]C(O)CN | 81.0 |
| C-C | [CH2]N(C)C + NC[CH]O | 78.3 |
| C-O | CN(C)C[CH]CN + [OH] | 99.2 |
| C-C | CN(C)C[CH]O + [CH2]N | 79.2 |
| C-N | [CH2]C(O)CN(C)C + [NH2] | 87.6 |
| C-H | [CH2]N(C)CC(O)CN + [H] | 93.4 |
| C-H | CN(C)[CH]C(O)CN + [H] | 93.6 |
| C-H | CN(C)C[C](O)CN + [H] | 93.5 |
| O-H | CN(C)CC([O])CN + [H] | 106.2 |
| C-H | CN(C)CC(O)[CH]N + [H] | 92.0 |
| N-H | CN(C)CC(O)C[NH] + [H] | 100.4 |